Conformers, computed (gas phase, atoms numbered as in the SMILES, hydrogens last, ±0.4 kJ/mol)

COC[C@@H](OC(C)=O)C(F)(F)F:

conformer,shape,energy above the lowest (kJ/mol)
1,C1-O2-C3-C4 78°; O2-C3-C4-O5 61°; C3-C4-O5-C6 -103°; C4-O5-C6-C7 176°; C3-C4-C9-F10 -177°,0.0
2,C1-O2-C3-C4 -176°; O2-C3-C4-O5 72°; C3-C4-O5-C6 -131°; C4-O5-C6-C7 177°; C3-C4-C9-F10 65°,1.5
3,C1-O2-C3-C4 178°; O2-C3-C4-O5 -58°; C3-C4-O5-C6 -84°; C4-O5-C6-C7 -179°; C3-C4-C9-F10 170°,6.5
4,C1-O2-C3-C4 -178°; O2-C3-C4-O5 173°; C3-C4-O5-C6 -90°; C4-O5-C6-C7 -178°; C3-C4-C9-F10 -174°,6.7
5,C1-O2-C3-C4 -80°; O2-C3-C4-O5 170°; C3-C4-O5-C6 -90°; C4-O5-C6-C7 -178°; C3-C4-C9-F10 64°,8.3

COC[C@@H](OC(C)=O)[N+](=O)[O-]:

conformer,shape,energy above the lowest (kJ/mol)
1,C1-O2-C3-C4 -177°; O2-C3-C4-O5 71°; C3-C4-O5-C6 -167°; C4-O5-C6-C7 -178°; C3-C4-N9-O10 69°,0.0
2,C1-O2-C3-C4 81°; O2-C3-C4-O5 71°; C3-C4-O5-C6 -166°; C4-O5-C6-C7 -177°; C3-C4-N9-O10 -108°,2.2
3,C1-O2-C3-C4 -95°; O2-C3-C4-O5 70°; C3-C4-O5-C6 -168°; C4-O5-C6-C7 -175°; C3-C4-N9-O10 69°,2.9
4,C1-O2-C3-C4 175°; O2-C3-C4-O5 179°; C3-C4-O5-C6 -175°; C4-O5-C6-C7 -177°; C3-C4-N9-O10 -80°,5.1